# Computed tautomeric equilibria (gas phase, 298.15 K, ±1.7 kJ/mol)

tautomer A: tautomer B; ΔH (A to B) (kJ/mol); ΔG (A to B) (kJ/mol)
CCc1ncnc(=N)[nH]1: CCc1ncnc(N)n1; -64.2; -65.6
CCc1nc[nH]c(=N)n1: CCc1ncnc(N)n1; -65.4; -67.0
CCc1nc(=N)nc[nH]1: CCc1ncnc(N)n1; -96.5; -96.1
CC=C1N=C(O)N=CN1: CCc1ncnc(O)n1; -78.1; -77.0
CCc1ncnc(=O)[nH]1: CCc1ncnc(O)n1; -2.8; -1.7
CCc1nc[nH]c(=O)n1: CCc1ncnc(O)n1; -3.1; -2.1
CC=C1N=CN=CN1: CCc1ncncn1; -77.0; -75.8